Vibrations, calculated (isolated molecules, harmonic):

O=C(N[C@@H]1CCC[C@@H]([C@@H](O)[N+](=O)[O-])C1)c1ccnc2nccnc12, C15H17N5O4

Frequencies (harmonic, cm-1): 22, 30, 43, 48, 62, 67, 92, 105, 152, 175, 186, 205, 216, 231, 244, 258, 282, 318, 363, 387, 390, 413, 431, 469, 477, 483, 505, 523, 544, 563, 567, 577, 645, 652, 660, 709, 718, 781, 787, 791, 821, 848, 853, 868, 876, 888, 891, 906, 915, 919, 936, 980, 1000, 1011, 1016, 1024, 1044, 1058, 1067, 1083, 1093, 1117, 1170, 1176, 1198, 1201, 1225, 1237, 1256, 1265, 1287, 1309, 1311, 1314, 1326, 1342, 1356, 1360, 1370, 1374, 1384, 1390, 1404, 1404, 1410, 1429, 1430, 1437, 1487, 1492, 1494, 1496, 1510, 1523, 1601, 1602, 1614, 1619, 1638, 1730, 3027, 3030, 3031, 3036, 3037, 3058, 3060, 3080, 3090, 3102, 3111, 3172, 3172, 3189, 3216, 3449, 3768
Zero-point energy: 856.4 kJ/mol
Entropy at 298.15 K (vibrations below 60 cm^-1 counted as 60): 616.4 J/(mol K)
Rotational constants (GHz): 0.382, 0.163, 0.124

O=C(N[C@@H]1CCC[C@H]([C@@H](O)[N+](=O)[O-])C1)c1ccnc2nccnc12, C15H17N5O4

Frequencies (harmonic, cm-1): 16, 26, 32, 54, 61, 76, 97, 104, 134, 164, 175, 185, 206, 233, 242, 277, 297, 319, 361, 366, 380, 431, 449, 453, 467, 477, 486, 503, 534, 545, 566, 608, 634, 648, 656, 688, 712, 777, 788, 798, 810, 848, 855, 866, 885, 890, 893, 909, 914, 915, 961, 974, 994, 1005, 1012, 1021, 1061, 1065, 1089, 1100, 1123, 1127, 1158, 1177, 1201, 1202, 1221, 1233, 1261, 1269, 1288, 1295, 1312, 1318, 1323, 1332, 1354, 1355, 1359, 1377, 1386, 1392, 1404, 1406, 1409, 1417, 1428, 1430, 1491, 1492, 1496, 1499, 1511, 1525, 1587, 1601, 1614, 1626, 1636, 1724, 3020, 3023, 3026, 3032, 3041, 3049, 3077, 3082, 3090, 3102, 3109, 3170, 3174, 3186, 3218, 3484, 3740
Zero-point energy: 855.8 kJ/mol
Entropy at 298.15 K (vibrations below 60 cm^-1 counted as 60): 620.4 J/(mol K)
Rotational constants (GHz): 0.545, 0.099, 0.088

O=C(N[C@@H]1CCC[C@H](NO)[C@@H]2CCOC[C@@H]21)C(=O)c1nc(Cl)cs1, C15H20ClN3O4S

Frequencies (harmonic, cm-1): 4, 21, 32, 41, 73, 94, 99, 110, 129, 132, 148, 180, 198, 209, 236, 244, 256, 272, 289, 293, 306, 308, 332, 342, 362, 401, 412, 434, 450, 491, 505, 512, 524, 549, 635, 637, 657, 678, 690, 725, 740, 758, 767, 799, 819, 828, 843, 860, 875, 884, 903, 926, 935, 955, 971, 984, 991, 1013, 1035, 1064, 1066, 1079, 1086, 1102, 1120, 1124, 1146, 1168, 1187, 1209, 1222, 1230, 1247, 1257, 1274, 1294, 1306, 1308, 1316, 1318, 1329, 1338, 1346, 1357, 1368, 1376, 1382, 1387, 1401, 1410, 1413, 1416, 1423, 1433, 1437, 1492, 1495, 1500, 1500, 1501, 1508, 1514, 1516, 1559, 1734, 1754, 2954, 2983, 2986, 2987, 2990, 3024, 3039, 3043, 3061, 3071, 3083, 3096, 3106, 3113, 3115, 3120, 3268, 3456, 3531, 3841
Zero-point energy: 931.8 kJ/mol
Entropy at 298.15 K (vibrations below 60 cm^-1 counted as 60): 651.6 J/(mol K)
Rotational constants (GHz): 0.298, 0.126, 0.105

O=C(N[C@@H]1CCC[C@@H](OC(F)(F)F)C1)c1oc(Br)cc1C/C=N/O, C14H16BrF3N2O4

Frequencies (harmonic, cm-1): 10, 12, 17, 27, 36, 44, 63, 71, 86, 110, 118, 147, 167, 181, 196, 205, 240, 251, 277, 308, 314, 333, 348, 362, 378, 397, 430, 446, 454, 464, 467, 506, 511, 555, 569, 595, 627, 634, 654, 670, 720, 740, 781, 806, 832, 834, 854, 874, 882, 904, 920, 944, 952, 970, 995, 997, 1030, 1058, 1070, 1078, 1103, 1117, 1121, 1151, 1156, 1176, 1183, 1200, 1218, 1232, 1251, 1262, 1271, 1279, 1290, 1308, 1332, 1334, 1346, 1352, 1373, 1384, 1396, 1399, 1418, 1429, 1432, 1441, 1471, 1480, 1486, 1497, 1506, 1526, 1564, 1661, 1704, 1718, 3015, 3024, 3036, 3051, 3070, 3078, 3092, 3096, 3098, 3100, 3105, 3128, 3142, 3272, 3626, 3847
Zero-point energy: 794.7 kJ/mol
Entropy at 298.15 K (vibrations below 60 cm^-1 counted as 60): 684.1 J/(mol K)
Rotational constants (GHz): 0.233, 0.074, 0.064

O=C(N[C@@H]1CCC[C@@H](OC(F)(F)F)C1)c1oc(Br)cc1C/C=N\O, C14H16BrF3N2O4

Frequencies (harmonic, cm-1): 3, 11, 17, 29, 34, 43, 57, 71, 89, 91, 117, 140, 153, 184, 196, 204, 243, 250, 301, 312, 334, 343, 364, 371, 405, 426, 440, 452, 458, 464, 480, 512, 539, 569, 597, 626, 634, 648, 654, 681, 720, 744, 781, 806, 833, 836, 854, 874, 901, 904, 916, 920, 933, 944, 951, 997, 1030, 1044, 1058, 1077, 1096, 1114, 1117, 1150, 1153, 1175, 1182, 1200, 1218, 1232, 1249, 1262, 1278, 1290, 1308, 1315, 1333, 1344, 1347, 1352, 1372, 1382, 1384, 1396, 1399, 1420, 1432, 1435, 1475, 1480, 1486, 1497, 1506, 1525, 1563, 1661, 1708, 1715, 3016, 3023, 3036, 3051, 3075, 3085, 3093, 3096, 3098, 3100, 3104, 3146, 3199, 3279, 3628, 3845
Zero-point energy: 796.0 kJ/mol
Entropy at 298.15 K (vibrations below 60 cm^-1 counted as 60): 682.5 J/(mol K)
Rotational constants (GHz): 0.269, 0.072, 0.065